# Enthalpies of isomers, calculated (isolated molecules, 298.15 K)

## C6H10FN (±1.5 kJ/mol)

isomer: ΔH relative to the lowest isomer listed (kJ/mol)
CC/C=C/C=N/CF: 0.0
C=C[C@H](F)N/C=C\C: 19.8
CC/N=C/C=C/CF: 20.7
C=CC/C=N/CCF: 37.1
FC/N=C/C1CCC1: 39.7
C=CN[C@H](C=C)CF: 48.6
C=CCN/C=C/CF: 51.1
FC/C=N/CC1CC1: 72.9

## C3H7BrO2S (±0.7 kJ/mol)

C[S@](=O)[C@H](Br)CO: 0.0
C[S@](=O)[C@@H](Br)CO: 5.9

## C10H11ClFN5O2 (±1.2 kJ/mol)

C=COC(=O)c1nc(F)c2c(n1)N[C@H](NN)C[C@@H]2Cl: 0.0
C=COC(=O)c1nc(F)c2c(n1)N[C@H](NN)C[C@H]2Cl: 2.2

## C14H18N2S (±1.1 kJ/mol)

C(#C[C@H]1CCC[C@H]2NCC[C@H]2C1)c1cnsc1: 0.0
C(#C[C@H]1CCC[C@H]2NCC[C@@H]2C1)c1cnsc1: 4.0
C(#C[C@H]1CCC[C@@H]2NCC[C@H]2C1)c1cnsc1: 4.6
C(#C[C@H]1CCC[C@@H]2NCC[C@@H]2C1)c1cnsc1: 4.7